Calculated bonds broken and formed (isolated molecules, 298.15 K, bond dissociation enthalpies in kcal/mol, ±0.5 kcal/mol)

Sc1cc(C2CCC2)no1 + [H][H] → c1cc(C2CCC2)no1 + S
Broken: C-S in Sc1cc(C2CCC2)no1 92.0, H-H in [H][H] 104.1
Formed: C-H in c1cc(C2CCC2)no1 118.1, S-H in S 90.9
ΔH = 196.1 - 209.0 = -12.9 kcal/mol

CC(=O)NN1CCC(F)CC1=O + [H][H] → C + O=CNN1CCC(F)CC1=O
Broken: C-C in CC(=O)NN1CCC(F)CC1=O 89.7, H-H in [H][H] 104.1
Formed: C-H in C 104.7, C-H in O=CNN1CCC(F)CC1=O 94.8
ΔH = 193.8 - 199.5 = -5.7 kcal/mol